**Proton affinities (calculated, isolated molecules, 298.15 K, from a machine-learned potential, ±0.6 kcal/mol)**

CC(=O)Nc1cccc(C=CCC(F)(F)F)c1

ion formed: atom; proton affinity (kcal/mol)
- CC(=[OH+])Nc1cccc(C=CCC(F)(F)F)c1: O; 211.5

CC(=O)Nc1cccc(C=CCC=O)c1

- CC(=[OH+])Nc1cccc(C=CCC=O)c1: O; 216.4

CC(=O)Nc1cccc(C=CCCN)c1

- CC(=O)Nc1cccc(C=CCC[NH3+])c1: N; 240.6
- CC(=[OH+])Nc1cccc(C=CCCN)c1: O; 218.0

CC(=O)Nc1cccc(C=CCCO)c1

- CC(=[OH+])Nc1cccc(C=CCCO)c1: O; 216.7

CC(=O)Nc1cccc(C=CCOC(C)=O)c1

- CC(=O)OCC=Cc1cccc(NC(C)=[OH+])c1: O; 221.5
- CC(=O)Nc1cccc(C=CCOC(C)=[OH+])c1: O; 211.3

CC(=O)Nc1cccc(C=CCS(C)(=O)=O)c1

- CC(=[OH+])Nc1cccc(C=CCS(C)(=O)=O)c1: O; 218.8

CC(=O)Nc1cccc(C=CC[N+](=O)[O-])c1

- CC(=[OH+])Nc1cccc(C=CC[N+](=O)[O-])c1: O; 212.8

CC(=O)OCC=Cc1cccc(C(C)(C)C)c1

- CC(=[OH+])OCC=Cc1cccc(C(C)(C)C)c1: O; 206.5
- CC(=O)[OH+]CC=Cc1cccc(C(C)(C)C)c1: O; 187.4